Computed tautomers (gas phase, 298.15 K, ±1.4 to 3 kJ/mol)

| tautomer A | tautomer B | ΔH (A to B) (kJ/mol) | ΔG (A to B) (kJ/mol) | B at equilibrium (%) |
| --- | --- | --- | --- | --- |
| NC(=O)C=CC(=O)OCc1ccc(Cl)cc1 | N=C(O)C=CC(=O)OCc1ccc(Cl)cc1 | 44.4 | 47.8 | <1 |
| O=CCNS(=O)(=O)C[N+](=O)[O-] | O=[N+]([O-])CS(=O)(=O)NC=CO | 18.5 | 19.5 | <1 |
| O=CCNS(=O)(=O)C[N+](=O)[O-] | O=CCNS(=O)(=O)C=[N+]([O-])O | 51.9 | 51.9 | <1 |
| O=CCNS(=O)(=O)C[N+](=O)[O-] | O=S(=O)(C=[N+]([O-])O)NC=CO | 90.5 | 91.0 | <1 |
| Nc1nnc(CCO)[nH]1 | N=c1nc(CCO)[nH][nH]1 | 64.1 | 65.2 | <1 |
| Nc1nnc(CCO)[nH]1 | Nc1n[nH]c(CCO)n1 | -30.4 | -30.1 | >99 |
| Nc1nnc(CCO)[nH]1 | NC1=NC(=CCO)NN1 | 101.4 | 99.0 | <1 |
| Nc1nnc(CCO)[nH]1 | N=c1[nH]nc(CCO)[nH]1 | 28.9 | 26.2 | <1 |
| CCC1COC([N+](=O)[O-])C1 | CCC1COC(=[N+]([O-])O)C1 | 62.5 | 61.6 | <1 |
| CCC1COC([N+](=O)[O-])C1 | CCC1C=C([NH+]([O-])O)OC1 | 158.5 | 156.4 | <1 |
| CC(=O)NCCCCC(N)=O | CC(O)=NCCCC=C(N)O | 145.3 | 151.1 | <1 |
| CC(=O)NCCCCC(N)=O | C=C(O)NCCCCC(N)=O | 105.7 | 115.2 | <1 |
| CC(=O)NCCCCC(N)=O | CC(O)=NCCCCC(=N)O | 116.3 | 123.5 | <1 |
| CC(=O)NCCCCC(N)=O | CC(=O)NCCCC=C(N)O | 101.2 | 102.1 | <1 |
| O=NCCB(O)O | ON=CCB(O)O | -75.1 | -72.4 | >99 |
| C#CC1CCN([N+](=O)[O-])C(=O)C1 | C#CC1C=C(O)N([N+](=O)[O-])CC1 | 54.4 | 56.6 | <1 |
| Cc1ccc(C(=S)Cc2ccco2)cc1 | Cc1ccc(C(S)=Cc2ccco2)cc1 | -10.5 | -12.0 | >99 |
| Cc1ccc(C(=S)Cc2ccco2)cc1 | C=c1ccc(=C(S)Cc2ccco2)cc1 | 83.5 | 85.1 | <1 |
| Cc1ccc(C(=S)Cc2ccco2)cc1 | C=C1C=CC(C(=S)Cc2ccco2)C=C1 | 128.8 | 133.1 | <1 |
| Cc1ccc(C(=S)Cc2ccco2)cc1 | C=C1C=CC(C(S)=Cc2ccco2)C=C1 | 110.2 | 112.1 | <1 |
| CC(=O)NCC(N)CBr | CC(O)=NCC(N)CBr | 48.6 | 54.5 | <1 |
| CC(=O)NCC(N)CBr | C=C(O)NCC(N)CBr | 99.9 | 107.3 | <1 |
| COC(=O)C(=S)Cc1ccc(C(F)(F)F)cc1 | COC(=O)C(S)=Cc1ccc(C(F)(F)F)cc1 | -27.4 | -26.9 | >99 |
| O=CC1CCC(C2CC2)C1=O | O=CC1CCC(C2CC2)=C1O | 36.5 | 35.5 | <1 |
| O=CC1CCC(C2CC2)C1=O | O=C1C(=CO)CCC1C1CC1 | -10.5 | -7.8 | 96 |
| O=CC1CCC(C2CC2)C1=O | OC=C1CCC(C2CC2)=C1O | 46.7 | 47.2 | <1 |
| O=CC1CCC(C2CC2)C1=O | O=CC1=C(O)C(C2CC2)CC1 | -4.2 | -1.5 | 65 |
| CCOc1cccc(C(C)=O)c1 | C=C(O)c1cccc(OCC)c1 | 55.1 | 56.6 | <1 |